Bond strengths (computed, gas phase, 298.15 K, ±0.5 kcal/mol)

FC(F)c1nccnn1:

bond: radicals formed, bond dissociation enthalpy (kcal/mol)
C-C: F[CH]F + [c]1nccnn1, 101.6
C-H: F[C](F)c1nccnn1 + [H], 104.3
C-H: FC(F)c1n[c]cnn1 + [H], 106.2
C-F: [F] + F[CH]c1nccnn1, 107.2
C-H: FC(F)c1nc[c]nn1 + [H], 109.8

CCC(C)CN(C)C:

C-N: CCC(C)C[N]C + [CH3], 77.6
C-C: C[CH]CC + [CH2]N(C)C, 79.1
C-N: [CH2]C(C)CC + C[N]C, 79.3
C-C: [CH2]C + C[CH]CN(C)C, 86.5
C-C: CC[CH]CN(C)C + [CH3], 87.7
C-C: [CH3] + [CH2]C(C)CN(C)C, 89.0
C-H: CCC(C)[CH]N(C)C + [H], 92.1
C-H: [CH2]N(C)CC(C)CC + [H], 92.2
C-H: CC[C](C)CN(C)C + [H], 96.6
C-H: C[CH]C(C)CN(C)C + [H], 98.8
C-H: [CH2]CC(C)CN(C)C + [H], 100.7
C-H: [CH2]C(CC)CN(C)C + [H], 101.5